Heats of reaction, calculated (gas phase, 298.15 K, machine-learned potential, ±0.7 kcal/mol)

reaction,type,ΔH (kcal/mol)
O=C1NC(=O)C(c2ccco2)C1F + ClCl = O=C1NC(=O)C(F)(Cl)C1c1ccco1 + Cl,chlorination of a saturated carbon,-27.0
O=C1NC(=O)C(c2ccco2)C1F + O[N+](=O)[O-] = O=C1NC(=O)C(c2occc2[N+](=O)[O-])C1F + O,nitration of the aromatic ring with nitric acid,-28.4
O=C1NC(=O)C(c2ccco2)C1F + ClCl = O=C1NC(=O)C(Cl)(c2ccco2)C1F + Cl,chlorination of a saturated carbon,-23.8
O=C1NC(=O)C(c2ccco2)C1F + ClCl = O=C1NC(=O)C(c2occc2Cl)C1F + Cl,chlorination of the aromatic ring,-25.9
CC(=O)C1CCCC1C(C)C + ClCl = CC(C)C1CCCC1C(=O)CCl + Cl,chlorination of a saturated carbon,-25.0
CC(=O)C1CCCC1C(C)C + O = CC(C)C1CCCC1C(C)(O)O,hydration of the carbonyl group,-3.4
CC(=O)C1CCCC1C(C)C + NO = CC(=NO)C1CCCC1C(C)C + O,oxime formation,-9.9
CC(=O)C1CCCC1C(C)C + C = CC(C)C1CCCC1C + CC=O,exchange of groups with methane,10.5
CSc1ccc(CN)[nH]1 + ClCl = CSc1cc(Cl)c(CN)[nH]1 + Cl,chlorination of the aromatic ring,-28.0
CSc1ccc(CN)[nH]1 + ClCl = CSc1[nH]c(CN)cc1Cl + Cl,chlorination of the aromatic ring,-28.0
CSc1ccc(CN)[nH]1 + ClCl = NCc1ccc(SCCl)[nH]1 + Cl,chlorination of a saturated carbon,-28.2
CSc1ccc(CN)[nH]1 + C = CN + CSc1ccc(C)[nH]1,exchange of groups with methane,7.7
CCC(=O)OC(=O)CSC + ClCl = CCC(=O)OC(=O)CSCCl + Cl,chlorination of a saturated carbon,-25.1
CCC(=O)OC(=O)CSC + C = CC + CSCC(=O)OC(C)=O,exchange of groups with methane,3.1
CCC(=O)OC(=O)CSC + OO = CCC(=O)OC(=O)CS(C)=O + O,oxidation of the sulfur atom with hydrogen peroxide,-50.9
CCC(=O)OC(=O)CSC + ClCl = CSCC(=O)OC(=O)CCCl + Cl,chlorination of a saturated carbon,-26.8
CC(=O)OC1CCC(C)CC1 + C = CC + CC1CCC(OC=O)CC1,exchange of groups with methane,9.8
CC(=O)OC1CCC(C)CC1 + ClCl = CC(=O)OC1CCC(C)C(Cl)C1 + Cl,chlorination of a saturated carbon,-31.0
CC(=O)OC1CCC(C)CC1 + ClCl = CC(=O)OC1CCC(C)CC1Cl + Cl,chlorination of a saturated carbon,-29.1
CC(=O)OC1CCC(C)CC1 + O = CC(=O)O + CC1CCC(O)CC1,hydrolysis of the C(=O)-O bond,4.4
O=C(CO)OC[N+](=O)[O-] + 3 [H][H] = NCOC(=O)CO + 2 O,reduction of the nitro group with hydrogen,-111.9
O=C(CO)OC[N+](=O)[O-] + C = CCO + O=COC[N+](=O)[O-],exchange of groups with methane,9.5
O=C(CO)OC[N+](=O)[O-] + ClCl = O=C(OC[N+](=O)[O-])C(O)Cl + Cl,chlorination of a saturated carbon,-28.9
O=C(CO)OC[N+](=O)[O-] + ClCl = O=C(CO)OC(Cl)[N+](=O)[O-] + Cl,chlorination of a saturated carbon,-22.4